# Electron affinities of radicals, calculated (gas phase, 298.15 K, ±0.5 kcal/mol)

| radical | anion | electron affinity (kcal/mol) |
| --- | --- | --- |
| [C]#CC1CCC(NC(C)=O)C1 | [C-]#CC1CCC(NC(C)=O)C1 | 81.0 |
| C#CC1CCC([N]C(C)=O)C1 | C#CC1CCC([N-]C(C)=O)C1 | 66.4 |
| C#CC1CCC(NC([CH2])=O)C1 | C#CC1CCC(NC([CH2-])=O)C1 | 39.1 |